**Electron affinities of radicals (computed, isolated molecules, 298.15 K, from a machine-learned potential, ±0.5 kcal/mol)**

| radical | anion | electron affinity (kcal/mol) |
| --- | --- | --- |
| [CH2]C(=O)Nc1ccncc1F | [CH2-]C(=O)Nc1ccncc1F | 53.6 |
| CC(=O)[N]c1ccncc1F | CC(=O)[N-]c1ccncc1F | 75.7 |
| [O]CC1CCN(Cl)C1 | [O-]CC1CCN(Cl)C1 | 52.7 |
| [CH2]C(=O)Nc1ccc2ccc(C(C)C)nc2c1 | [CH2-]C(=O)Nc1ccc2ccc(C(C)C)nc2c1 | 49.5 |
| CC(=O)[N]c1ccc2ccc(C(C)C)nc2c1 | CC(=O)[N-]c1ccc2ccc(C(C)C)nc2c1 | 65.5 |
| [NH]c1n[nH]c(O)n1 | [NH-]c1n[nH]c(O)n1 | 37.9 |
| NC1=N[N]C(O)=N1 | Nc1n[n-]c(O)n1 | 55.2 |
| [O]B(O)C1CCCOC1 | [O-]B(O)C1CCCOC1 | 75.9 |
| O=C[C]1C=CCC1 | O=C[C-]1C=CCC1 | 34.9 |
| C=C[CH]C(=O)c1cccc(N(C)C)c1 | C=C[CH-]C(=O)c1cccc(N(C)C)c1 | 45.5 |